# Enthalpies of homolysis, computed (isolated molecules, 298.15 K, from a machine-learned potential, ±0.6 kcal/mol)

## CC(=O)Oc1ccc2ccc(O)nc2c1

bond	radicals formed	enthalpy of homolysis (kcal/mol)
C-C	methyl radical, [CH3] + O=[C]Oc1ccc2ccc(O)nc2c1	93.2
C-O	acetyl radical, C[C]=O + [O]c1ccc2ccc(O)nc2c1	75.8
C-O	CC([O])=O + Oc1ccc2cc[c]cc2n1	100.1
C-O	CC(=O)Oc1ccc2cc[c]nc2c1 + hydroxyl radical, [OH]	115.1
C-H	[CH2]C(=O)Oc1ccc2ccc(O)nc2c1 + hydrogen atom, [H]	98.5
C-H	CC(=O)Oc1[c]cc2ccc(O)nc2c1 + hydrogen atom, [H]	114.4
C-H	CC(=O)Oc1c[c]c2ccc(O)nc2c1 + hydrogen atom, [H]	113.2
C-H	CC(=O)Oc1ccc2[c]cc(O)nc2c1 + hydrogen atom, [H]	113.1
C-H	CC(=O)Oc1ccc2c[c]c(O)nc2c1 + hydrogen atom, [H]	114.9
O-H	CC(=O)Oc1ccc2ccc([O])nc2c1 + hydrogen atom, [H]	97.6
C-H	CC(=O)Oc1[c]c2nc(O)ccc2cc1 + hydrogen atom, [H]	117.0

## NC(C(=O)OCBr)c1ccccc1

bond	radicals formed	enthalpy of homolysis (kcal/mol)
C-N	amino radical, [NH2] + O=C([CH]c1ccccc1)OCBr	71.9
C-C	N[CH]c1ccccc1 + O=[C]OCBr	75.1
C-O	NC([C]=O)c1ccccc1 + [O]CBr	96.7
C-O	NC(C([O])=O)c1ccccc1 + [CH2]Br	87.1
C-Br	[CH2]OC(=O)C(N)c1ccccc1 + bromine atom, [Br]	68.4
C-C	N[CH]C(=O)OCBr + phenyl radical, [c]1ccccc1	81.5
N-H	[NH]C(C(=O)OCBr)c1ccccc1 + hydrogen atom, [H]	101.5
C-H	N[C](C(=O)OCBr)c1ccccc1 + hydrogen atom, [H]	73.6
C-H	NC(C(=O)O[CH]Br)c1ccccc1 + hydrogen atom, [H]	100.0
C-H	NC(C(=O)OCBr)c1[c]cccc1 + hydrogen atom, [H]	113.0
C-H	NC(C(=O)OCBr)c1c[c]ccc1 + hydrogen atom, [H]	112.8
C-H	NC(C(=O)OCBr)c1cc[c]cc1 + hydrogen atom, [H]	113.0

## C#CC=CC(=O)OCC(C)C

bond	radicals formed	enthalpy of homolysis (kcal/mol)
C-C	[C]#C + [CH]=CC(=O)OCC(C)C	139.3
C-C	[CH]=CC#C + CC(C)CO[C]=O	107.1
C-O	C#CC=C[C]=O + CC(C)C[O]	100.0
C-O	C#CC=CC([O])=O + [CH2]C(C)C	91.3
C-C	C#CC=CC(=O)O[CH2] + isopropyl radical, C[CH]C	88.1
C-C	C#CC=CC(=O)OC[CH]C + methyl radical, [CH3]	89.2
C-H	[C]#CC=CC(=O)OCC(C)C + hydrogen atom, [H]	132.2
C-H	C#C[C]=CC(=O)OCC(C)C + hydrogen atom, [H]	102.4
C-H	C#CC=[C]C(=O)OCC(C)C + hydrogen atom, [H]	114.1
C-H	C#CC=CC(=O)O[CH]C(C)C + hydrogen atom, [H]	98.0
C-H	C#CC=CC(=O)OC[C](C)C + hydrogen atom, [H]	97.1
C-H	C#CC=CC(=O)OCC([CH2])C + hydrogen atom, [H]	102.0

## NS(=O)(=O)c1cn[nH]c1

bond	radicals formed	enthalpy of homolysis (kcal/mol)
N-S	amino radical, [NH2] + O=[S](=O)c1cn[nH]c1	77.3
C-S	N[S](=O)=O + [c]1cn[nH]c1	91.5
N-H	[NH]S(=O)(=O)c1cn[nH]c1 + hydrogen atom, [H]	105.7
C-H	NS(=O)(=O)c1[c]n[nH]c1 + hydrogen atom, [H]	119.0
N-H	NS(=O)(=O)C1=C[N]N=C1 + hydrogen atom, [H]	112.1
C-H	NS(=O)(=O)c1[c][nH]nc1 + hydrogen atom, [H]	121.7

## O=CC1CC2SCCC2(S(=O)(=O)c2nccc3ncncc23)CO1

bond	radicals formed	enthalpy of homolysis (kcal/mol)
C-C	formyl radical, [CH]=O + O=S(=O)(c1nccc2ncncc12)C12CCSC1C[CH]OC2	78.9
C-S	O=CC1CC2SCC[C]2CO1 + O=[S](=O)c1nccc2ncncc12	70.9
C-S	O=CC1CC2SCCC2([S](=O)=O)CO1 + [c]1nccc2ncncc12	69.2
C-H	O=[C]C1CC2SCCC2(S(=O)(=O)c2nccc3ncncc23)CO1 + hydrogen atom, [H]	89.9
C-H	O=C[C]1CC2SCCC2(S(=O)(=O)c2nccc3ncncc23)CO1 + hydrogen atom, [H]	81.2
C-H	O=CC1[CH]C2SCCC2(S(=O)(=O)c2nccc3ncncc23)CO1 + hydrogen atom, [H]	96.7
C-H	O=CC1C[C]2SCCC2(S(=O)(=O)c2nccc3ncncc23)CO1 + hydrogen atom, [H]	87.6
C-H	O=CC1CC2S[CH]CC2(S(=O)(=O)c2nccc3ncncc23)CO1 + hydrogen atom, [H]	90.1
C-H	O=CC1CC2SC[CH]C2(S(=O)(=O)c2nccc3ncncc23)CO1 + hydrogen atom, [H]	96.5
C-H	O=CC1CC2SCCC2(S(=O)(=O)c2n[c]cc3ncncc23)CO1 + hydrogen atom, [H]	110.3
C-H	O=CC1CC2SCCC2(S(=O)(=O)c2nc[c]c3ncncc23)CO1 + hydrogen atom, [H]	116.4
C-H	O=CC1CC2SCCC2(S(=O)(=O)c2nccc3n[c]ncc23)CO1 + hydrogen atom, [H]	109.2
C-H	O=CC1CC2SCCC2(S(=O)(=O)c2nccc3ncn[c]c23)CO1 + hydrogen atom, [H]	106.2
C-H	O=CC1CC2SCCC2(S(=O)(=O)c2nccc3ncncc23)[CH]O1 + hydrogen atom, [H]	93.2

## CC(=O)c1cc2ccc(-c3ccccc3)cc2o1

bond	radicals formed	enthalpy of homolysis (kcal/mol)
C-C	methyl radical, [CH3] + O=[C]c1cc2ccc(-c3ccccc3)cc2o1	87.2
C-C	acetyl radical, C[C]=O + [c]1cc2ccc(-c3ccccc3)cc2o1	105.9
C-C	CC(=O)c1cc2cc[c]cc2o1 + phenyl radical, [c]1ccccc1	118.4
C-H	[CH2]C(=O)c1cc2ccc(-c3ccccc3)cc2o1 + hydrogen atom, [H]	95.9
C-H	CC(=O)c1[c]c2ccc(-c3ccccc3)cc2o1 + hydrogen atom, [H]	121.1
C-H	CC(=O)c1cc2[c]cc(-c3ccccc3)cc2o1 + hydrogen atom, [H]	113.7
C-H	CC(=O)c1cc2c[c]c(-c3ccccc3)cc2o1 + hydrogen atom, [H]	113.1
C-H	CC(=O)c1cc2ccc(-c3[c]cccc3)cc2o1 + hydrogen atom, [H]	112.5
C-H	CC(=O)c1cc2ccc(-c3c[c]ccc3)cc2o1 + hydrogen atom, [H]	112.7
C-H	CC(=O)c1cc2ccc(-c3cc[c]cc3)cc2o1 + hydrogen atom, [H]	113.0
C-H	CC(=O)c1cc2ccc(-c3ccccc3)[c]c2o1 + hydrogen atom, [H]	115.2

## O=C(F)Cc1ccc([N+](=O)[O-])cc1

bond	radicals formed	enthalpy of homolysis (kcal/mol)
C-F	O=[C]Cc1ccc([N+](=O)[O-])cc1 + fluorine atom, [F]	120.6
C-C	O=[C]F + [CH2]c1ccc([N+](=O)[O-])cc1	81.6
C-C	[CH2]C(=O)F + O=[N+]([O-])c1cc[c]cc1	97.8
C-H	O=C(F)[CH]c1ccc([N+](=O)[O-])cc1 + hydrogen atom, [H]	84.3
C-H	O=C(F)Cc1[c]cc([N+](=O)[O-])cc1 + hydrogen atom, [H]	113.7
C-H	O=C(F)Cc1c[c]c([N+](=O)[O-])cc1 + hydrogen atom, [H]	115.8
C-N	O=C(F)Cc1cc[c]cc1 + O=[N+][O-]	73.2

## CC(=O)c1coc(C(=O)O)n1

bond	radicals formed	enthalpy of homolysis (kcal/mol)
C-C	methyl radical, [CH3] + O=[C]c1coc(C(=O)O)n1	88.5
C-C	acetyl radical, C[C]=O + O=C(O)c1n[c]co1	104.8
C-C	CC(=O)c1co[c]n1 + O=[C]O	107.6
C-O	CC(=O)c1coc([C]=O)n1 + hydroxyl radical, [OH]	109.5
C-H	[CH2]C(=O)c1coc(C(=O)O)n1 + hydrogen atom, [H]	95.8
C-H	CC(=O)c1[c]oc(C(=O)O)n1 + hydrogen atom, [H]	122.9
O-H	CC(=O)c1coc(C([O])=O)n1 + hydrogen atom, [H]	111.6